# Computed bond dissociation enthalpy by substituent (isolated molecules, 298.15 K, machine-learned potential, ±0.02 eV)

substituent: molecule, product, bond dissociation enthalpy (eV)
methoxymethyl: COCC(CC=O)CCCO, COC[C](CC=O)CCCO + [H], 4.067
trimethylsilyl: C[Si](C)(C)C(CC=O)CCCO, C[Si](C)(C)[C](CC=O)CCCO + [H], 4.094
H: O=CCCCCCO, O=CC[CH]CCCO + [H], 4.178
fluoromethyl: O=CCC(CF)CCCO, O=CC[C](CF)CCCO + [H], 4.181
methoxy: COC(CC=O)CCCO, CO[C](CC=O)CCCO + [H], 4.095
cyanomethyl: N#CCC(CC=O)CCCO, N#CC[C](CC=O)CCCO + [H], 4.260

cyano: N#CCC(=O)CS, N#CC[C]=O + [CH2]S, 3.442
formyl: O=CCC(=O)CS, O=[C]CC=O + [CH2]S, 3.354
dimethylamino: CN(C)CC(=O)CS, CN(C)C[C]=O + [CH2]S, 3.299
carboxy: O=C(O)CC(=O)CS, O=[C]CC(=O)O + [CH2]S, 3.413
amino: NCC(=O)CS, NC[C]=O + [CH2]S, 3.321
hydroxy: O=C(CO)CS, O=[C]CO + [CH2]S, 3.415
methylthio: CSCC(=O)CS, CSC[C]=O + [CH2]S, 3.393
ethyl: CCCC(=O)CS, CCC[C]=O + [CH2]S, 3.343
methylsulfonyl: CS(=O)(=O)CC(=O)CS, CS(=O)(=O)C[C]=O + [CH2]S, 3.505
chloro: O=C(CS)CCl, O=[C]CCl + [CH2]S, 3.336
fluoro: O=C(CF)CS, O=[C]CF + [CH2]S, 3.386
benzyl: O=C(CS)CCc1ccccc1, O=[C]CCc1ccccc1 + [CH2]S, 3.382

cyano: N#CCNC(=O)CC(N)=O, [CH2]C#N + [NH]C(=O)CC(N)=O, 3.805
acetamido: CC(=O)NCNC(=O)CC(N)=O, [CH2]NC(C)=O + [NH]C(=O)CC(N)=O, 4.154
methylsulfonyl: CS(=O)(=O)CNC(=O)CC(N)=O, [CH2]S(C)(=O)=O + [NH]C(=O)CC(N)=O, 4.381
fluoro: NC(=O)CC(=O)NCF, [NH]C(=O)CC(N)=O + [CH2]F, 4.464
hydroxymethyl: NC(=O)CC(=O)NCCO, [NH]C(=O)CC(N)=O + [CH2]CO, 4.363
cyclopropyl: NC(=O)CC(=O)NCC1CC1, [NH]C(=O)CC(N)=O + [CH2]C1CC1, 4.168
H: CNC(=O)CC(N)=O, [CH3] + [NH]C(=O)CC(N)=O, 4.222
dimethylamino: CN(C)CNC(=O)CC(N)=O, [CH2]N(C)C + [NH]C(=O)CC(N)=O, 4.024
methoxycarbonyl: COC(=O)CNC(=O)CC(N)=O, [CH2]C(=O)OC + [NH]C(=O)CC(N)=O, 4.111
ethyl: CCCNC(=O)CC(N)=O, [CH2]CC + [NH]C(=O)CC(N)=O, 4.287
carbamoyl: NC(=O)CNC(=O)CC(N)=O, [CH2]C(N)=O + [NH]C(=O)CC(N)=O, 4.179
hydroxy: NC(=O)CC(=O)NCO, [NH]C(=O)CC(N)=O + [CH2]O, 4.339